Relaxed molecules: computed positions (Å); atoms in the order of the SMILES, hydrogens last

{"atoms": ["O", "C", "O", "C", "C", "B", "O", "O", "H", "H", "H", "H", "H"],
 "positions": [[0.617, -0.127, 2.386], [0.042, -0.543, 1.428], [-1.177, -1.148, 1.37], [-1.113, -1.205, -0.099], [0.265, -0.536, -0.066], [0.507, 0.911, -0.657], [0.063, 1.188, -1.908], [1.153, 1.858, 0.067], [-1.921, -0.621, -0.529], [-1.145, -2.236, -0.435], [1.084, -1.198, -0.351], [0.261, 2.091, -2.169], [1.361, 1.568, 0.962]]}

SMILES: O=C1OC[C@H]1B(O)O

{"atoms": ["N", "C", "C", "O", "N", "C", "C", "C", "C", "C", "F", "C", "C", "C", "F", "F", "H", "H", "H", "H", "H", "H", "H", "H", "H", "H", "H"],
 "positions": [[-0.484, 1.91, -2.392], [0.88, 1.996, -1.903], [1.299, 0.761, -1.104], [2.297, 0.787, -0.398], [0.509, -0.312, -1.274], [0.74, -1.558, -0.57], [-0.119, -1.702, 0.661], [-1.009, -2.761, 0.791], [-1.802, -2.896, 1.928], [-1.684, -1.948, 2.924], [-2.445, -2.065, 4.025], [-0.809, -0.878, 2.829], [-0.024, -0.762, 1.691], [1.146, 3.224, -1.054], [0.963, 4.34, -1.81], [0.227, 3.277, -0.049], [-1.128, 2.166, -1.653], [-0.627, 2.565, -3.146], [1.559, 2.048, -2.757], [-0.312, -0.176, -1.844], [0.553, -2.386, -1.253], [1.795, -1.567, -0.299], [-1.09, -3.494, -0.001], [-2.498, -3.713, 2.043], [-0.748, -0.163, 3.636], [0.672, 0.06, 1.598], [2.139, 3.244, -0.617]]}

SMILES: N[C@H](C(=O)NCc1ccc(F)cc1)C(F)F

{"atoms": ["O", "C", "O", "C", "C", "C", "C", "C", "N", "C", "C", "C", "C", "C", "O", "H", "H", "H", "H", "H", "H", "H", "H", "H", "H", "H", "H", "H"],
 "positions": [[-1.574, -0.46, 2.504], [-0.913, -0.965, 1.637], [0.106, -1.797, 1.925], [0.727, -2.267, 0.715], [0.332, -1.266, -0.371], [1.299, -0.117, -0.5], [1.844, 0.534, 0.606], [2.708, 1.603, 0.402], [3.063, 2.058, -0.802], [2.54, 1.43, -1.855], [1.665, 0.355, -1.756], [-1.059, -0.831, 0.131], [-1.582, 0.505, -0.39], [-3.048, 0.796, -0.078], [-3.269, 1.335, 1.202], [0.344, -3.265, 0.499], [1.796, -2.315, 0.895], [0.252, -1.761, -1.338], [1.61, 0.227, 1.617], [3.136, 2.12, 1.251], [2.836, 1.801, -2.828], [1.279, -0.11, -2.654], [-1.771, -1.616, -0.151], [-1.462, 0.488, -1.476], [-0.972, 1.326, -0.016], [-3.643, -0.112, -0.236], [-3.409, 1.544, -0.782], [-2.837, 0.757, 1.845]]}

SMILES: O=C1OC[C@H](c2ccncc2)[C@@H]1CCO

{"atoms": ["C", "S", "C", "C", "C", "S", "C", "O", "O", "H", "H", "H", "H", "H", "H", "H", "H"],
 "positions": [[-0.111, 2.453, 1.031], [-1.429, 1.223, 1.103], [-0.424, -0.21, 1.482], [-0.99, -1.583, 1.287], [-0.094, -1.22, 0.423], [0.833, -1.575, -1.005], [0.217, -0.355, -2.117], [0.451, -2.869, -1.475], [2.201, -1.278, -0.712], [0.599, 2.225, 0.239], [0.41, 2.51, 1.983], [-0.582, 3.411, 0.827], [0.278, -0.035, 2.292], [-1.687, -2.316, 1.648], [-0.841, -0.535, -2.286], [0.384, 0.627, -1.684], [0.785, -0.473, -3.037]]}

SMILES: CS[C@H]1C=C1S(C)(=O)=O